**Computed vibrations (isolated molecules, harmonic)**

CN(C)[C@@H]1CC[C@H](C(C)(C)C)C1=O, C11H21NO

Vibrational wavenumbers, cm⁻¹: 51, 55, 65, 151, 168, 199, 230, 238, 242, 259, 271, 284, 314, 323, 354, 372, 379, 396, 426, 453, 490, 533, 586, 621, 673, 774, 823, 858, 902, 936, 947, 951, 953, 964, 991, 1029, 1038, 1056, 1066, 1072, 1104, 1124, 1151, 1172, 1196, 1201, 1218, 1245, 1264, 1284, 1296, 1308, 1318, 1324, 1347, 1353, 1366, 1400, 1405, 1430, 1444, 1475, 1481, 1488, 1491, 1494, 1498, 1501, 1504, 1510, 1513, 1518, 1525, 1526, 1785, 2945, 2951, 2971, 3000, 3024, 3026, 3033, 3047, 3062, 3088, 3091, 3092, 3099, 3106, 3110, 3114, 3117, 3126, 3137, 3140, 3149
Zero-point energy: 808.6 kJ/mol
Entropy at 298.15 K (vibrations below 60 cm^-1 counted as 60): 489.3 J/(mol K)
Rotational constants (GHz): 1.251, 0.589, 0.543

CN(C)[C@@H]1CC[C@@H](C(N)=O)C1=O, C8H14N2O2

Vibrational wavenumbers, cm⁻¹: 32, 61, 93, 143, 144, 226, 236, 245, 257, 295, 365, 379, 400, 424, 477, 498, 516, 578, 593, 622, 687, 739, 780, 873, 887, 913, 958, 998, 1026, 1072, 1090, 1120, 1127, 1138, 1160, 1172, 1183, 1195, 1242, 1253, 1281, 1304, 1322, 1335, 1343, 1381, 1393, 1443, 1472, 1489, 1499, 1506, 1513, 1518, 1532, 1633, 1769, 1776, 2988, 2999, 3009, 3020, 3057, 3072, 3080, 3086, 3117, 3124, 3129, 3137, 3544, 3694
Zero-point energy: 584.7 kJ/mol
Entropy at 298.15 K (vibrations below 60 cm^-1 counted as 60): 453.4 J/(mol K)
Rotational constants (GHz): 1.819, 0.603, 0.512

CN(C)[C@@H]1CC[C@H](C(N)=O)C1=O, C8H14N2O2

Vibrational wavenumbers, cm⁻¹: 30, 58, 84, 131, 169, 215, 241, 241, 278, 316, 357, 377, 407, 459, 471, 502, 520, 573, 614, 627, 669, 716, 774, 858, 880, 920, 963, 986, 1052, 1072, 1073, 1118, 1122, 1136, 1141, 1167, 1195, 1201, 1221, 1270, 1278, 1307, 1324, 1336, 1346, 1366, 1390, 1443, 1471, 1486, 1489, 1500, 1509, 1518, 1531, 1636, 1770, 1775, 2982, 2996, 3015, 3057, 3072, 3078, 3083, 3085, 3115, 3126, 3133, 3140, 3558, 3700
Zero-point energy: 585.1 kJ/mol
Entropy at 298.15 K (vibrations below 60 cm^-1 counted as 60): 452.1 J/(mol K)
Rotational constants (GHz): 1.533, 0.707, 0.631

CN(C)[C@@H]1CC[C@H](CF)C1=O, C8H14FNO

Vibrational wavenumbers, cm⁻¹: 43, 79, 108, 148, 172, 205, 233, 244, 287, 291, 355, 379, 442, 488, 533, 583, 615, 686, 795, 857, 883, 904, 951, 975, 1020, 1041, 1070, 1074, 1116, 1123, 1133, 1142, 1175, 1196, 1204, 1230, 1255, 1297, 1320, 1324, 1331, 1346, 1351, 1392, 1417, 1444, 1472, 1488, 1495, 1501, 1510, 1512, 1518, 1532, 1791, 2995, 2996, 3002, 3050, 3059, 3070, 3076, 3080, 3088, 3106, 3112, 3124, 3131, 3138
Zero-point energy: 568.9 kJ/mol
Entropy at 298.15 K (vibrations below 60 cm^-1 counted as 60): 435.2 J/(mol K)
Rotational constants (GHz): 1.763, 0.822, 0.787

CN(C)[C@@H]1CC[C@@H](Cl)C1=O, C7H12ClNO

Vibrational wavenumbers, cm⁻¹: 32, 87, 151, 160, 214, 239, 242, 284, 308, 379, 387, 418, 488, 519, 569, 704, 740, 844, 877, 892, 949, 994, 1010, 1070, 1082, 1120, 1132, 1140, 1162, 1178, 1196, 1240, 1257, 1291, 1309, 1320, 1334, 1340, 1391, 1444, 1472, 1489, 1499, 1505, 1511, 1518, 1531, 1808, 2986, 3002, 3016, 3056, 3060, 3066, 3083, 3086, 3118, 3124, 3129, 3134
Zero-point energy: 488.6 kJ/mol
Entropy at 298.15 K (vibrations below 60 cm^-1 counted as 60): 418.7 J/(mol K)
Rotational constants (GHz): 2.202, 0.714, 0.615

CN(C)[C@@H]1CC[C@H](N(C)C)C1=O, C9H18N2O

Vibrational wavenumbers, cm⁻¹: 53, 59, 82, 148, 163, 201, 241, 242, 246, 252, 291, 341, 366, 374, 385, 416, 450, 478, 527, 594, 630, 670, 801, 846, 873, 915, 943, 971, 1022, 1055, 1063, 1072, 1078, 1119, 1123, 1128, 1147, 1174, 1192, 1195, 1198, 1226, 1245, 1293, 1302, 1317, 1322, 1330, 1346, 1361, 1388, 1444, 1444, 1471, 1475, 1484, 1491, 1496, 1499, 1502, 1505, 1516, 1519, 1527, 1530, 1787, 2946, 2951, 2970, 2971, 2994, 3026, 3045, 3075, 3076, 3082, 3089, 3091, 3113, 3125, 3129, 3137, 3139, 3152
Zero-point energy: 706.1 kJ/mol
Entropy at 298.15 K (vibrations below 60 cm^-1 counted as 60): 465.2 J/(mol K)
Rotational constants (GHz): 1.473, 0.708, 0.646